## Calculated conformers of C=CC/C=C\OCC(=C)CO (isolated molecules, atoms numbered as in the SMILES, hydrogens last, from a machine-learned potential, ±0.1 kcal/mol)

conformer,shape,relative energy (kcal/mol)
1,C1-C2-C3-C4 -2°; C2-C3-C4-C5 95°; C4-C5-O6-C7 179°; C5-O6-C7-C8 75°; O6-C7-C8-C9 -127°,0.00
2,C1-C2-C3-C4 -122°; C2-C3-C4-C5 82°; C4-C5-O6-C7 163°; C5-O6-C7-C8 168°; O6-C7-C8-C9 130°,0.41
3,C1-C2-C3-C4 -10°; C2-C3-C4-C5 112°; C4-C5-O6-C7 -150°; C5-O6-C7-C8 66°; O6-C7-C8-C9 -128°,0.41
4,C1-C2-C3-C4 116°; C2-C3-C4-C5 109°; C4-C5-O6-C7 163°; C5-O6-C7-C8 170°; O6-C7-C8-C9 130°,0.87
5,C1-C2-C3-C4 -118°; C2-C3-C4-C5 -120°; C4-C5-O6-C7 163°; C5-O6-C7-C8 -69°; O6-C7-C8-C9 124°,0.88